**Calculated conformers of CC(C)[C@H](Nc1ccco1)C(=O)O (gas phase, atoms numbered as in the SMILES, hydrogens last, ±0.1 kcal/mol)**

conformer	shape	energy above the lowest (kcal/mol)
1	C1-C2-C4-N5 61°; C2-C4-N5-C6 127°; C4-N5-C6-C7 133°; C2-C4-C11-O12 114°; C4-C11-O13-H26 179°	0.00
2	C1-C2-C4-N5 174°; C2-C4-N5-C6 176°; C4-N5-C6-C7 -12°; C2-C4-C11-O12 -104°; C4-C11-O13-H26 180°	0.22
3	C1-C2-C4-N5 -65°; C2-C4-N5-C6 167°; C4-N5-C6-C7 117°; C2-C4-C11-O12 79°; C4-C11-O13-H26 179°	0.64
4	C1-C2-C4-N5 58°; C2-C4-N5-C6 169°; C4-N5-C6-C7 -16°; C2-C4-C11-O12 -78°; C4-C11-O13-H26 -179°	0.69
5	C1-C2-C4-N5 -169°; C2-C4-N5-C6 156°; C4-N5-C6-C7 19°; C2-C4-C11-O12 -79°; C4-C11-O13-H26 5°	0.94